## Geometry, calculated (isolated molecules, Å, at the energy minimum)

### CS(=O)(=O)/C=C/C=C\C=C\Cl, C7H9ClO2S

20
CS(=O)(=O)/C=C/C=C\C=C\Cl C7H9ClO2S
H -2.363 -0.722 -0.474
H -2.514 2.390 -0.358
H -4.579 1.327 -1.047
H -0.250 2.403 0.338
C 3.489 -1.150 -0.268
H 4.101 -0.258 -0.176
C 0.099 0.269 0.333
C -2.800 0.263 -0.558
H 4.094 -2.040 -0.106
O 1.399 -2.264 0.790
O 2.964 -1.009 2.264
C -4.076 0.377 -0.943
S 2.275 -1.152 1.015
C -0.719 1.447 0.142
H 1.905 1.243 0.952
H -0.325 -0.712 0.165
C -2.010 1.437 -0.254
Cl -5.058 -0.980 -1.314
H 2.989 -1.195 -1.231
C 1.378 0.324 0.730

Rotational constants (GHz): 1.916, 0.250, 0.233

### C=C[C@@H]1[C@@H]2CNC[C@@H]2C[C@@H](C(F)F)[C@H]1NO, C11H18F2N2O

34
C=C[C@@H]1[C@@H]2CNC[C@@H]2C[C@@H](C(F)F)[C@H]1NO C11H18F2N2O
F -1.168 -1.635 -3.126
C 2.386 -2.211 1.518
H -1.823 1.311 0.086
H -1.268 -1.062 0.799
H 1.938 1.112 0.629
H -2.262 -0.595 -1.306
C -0.563 -0.566 -2.528
C 1.299 -1.440 1.517
N -0.475 -2.518 -0.512
H 0.713 -1.346 2.427
H -0.049 -3.054 0.236
C 0.879 0.843 0.586
C 0.161 3.056 0.223
C -0.602 -1.133 -0.071
C 0.807 -0.667 0.328
O -1.790 -3.080 -0.623
C 0.223 1.339 1.885
H -1.065 2.939 1.864
H 1.474 -0.892 -0.510
F -0.731 0.481 -3.384
H 0.902 1.236 2.731
H -1.642 1.794 -1.589
H 0.501 -0.786 -2.478
C -1.223 -0.284 -1.188
H 1.124 3.562 0.126
H -0.606 3.719 -0.177
H 2.702 -2.738 2.407
H 0.805 1.748 -1.399
C -1.193 1.192 -0.800
H -1.872 -3.221 -1.570
H 2.988 -2.329 0.627
N -0.100 2.757 1.642
C 0.207 1.705 -0.486
H -0.677 0.763 2.116

Rotational constants (GHz): 0.639, 0.471, 0.321

### C=C[C@@H]1[C@@H]2CNC[C@@H]2C[C@H](C(F)F)[C@@H]1NO, C11H18F2N2O

34
C=C[C@@H]1[C@@H]2CNC[C@@H]2C[C@H](C(F)F)[C@@H]1NO C11H18F2N2O
H 1.663 -1.639 2.663
C 0.273 1.710 0.493
C -0.362 -0.020 2.066
H -2.245 -1.867 -1.961
H -0.551 -2.311 -0.090
H 2.150 -0.123 -0.417
H -1.592 1.003 -0.323
H 2.303 -3.268 2.086
C 0.309 -0.812 -1.126
C 1.277 -0.597 0.052
H -0.944 2.420 -1.136
C -0.058 0.547 -1.727
H 0.879 0.985 -2.088
H 0.042 -0.375 3.014
H 1.106 2.339 0.170
C 1.765 -1.923 0.568
H -2.075 1.068 1.852
H -0.977 -0.813 1.648
H 0.232 2.734 2.394
F -0.872 1.627 -3.648
N -0.870 -1.558 -0.692
H 2.047 -2.631 -0.208
C 1.912 -2.291 1.840
N -1.181 1.185 2.307
H 1.653 0.649 1.727
C -0.672 1.467 -0.680
C 0.786 0.398 1.108
F -2.240 0.262 -2.645
H 0.840 -1.403 -1.883
H -0.633 -0.350 -3.642
H -1.183 3.090 1.399
O -1.379 -2.264 -1.838
C -0.924 0.449 -2.963
C -0.478 2.309 1.680

Rotational constants (GHz): 0.707, 0.442, 0.340

### C=C[C@@H]1[C@@H]2CNC[C@H]2C[C@@H](C(F)F)[C@@H]1NO, C11H18F2N2O

34
C=C[C@@H]1[C@@H]2CNC[C@H]2C[C@@H](C(F)F)[C@@H]1NO C11H18F2N2O
C -0.959 -1.293 -2.576
C -1.099 1.085 -2.251
C -0.693 -0.954 -1.119
C -1.419 2.503 1.569
H -1.663 -2.116 -2.699
C -0.140 0.462 -1.245
O 1.896 2.037 2.113
C 1.028 0.223 0.923
F 1.034 -3.337 1.945
H -1.235 0.106 -4.068
H -0.016 -1.575 -3.059
C -1.209 1.401 0.848
C 1.505 -2.063 1.826
N 1.311 0.730 2.264
H -1.967 1.509 -1.740
F 2.691 -2.147 1.157
C 0.069 1.130 0.108
H -0.664 3.277 1.634
H -1.988 0.647 0.813
H 0.415 0.939 2.700
C 0.251 -1.840 -0.335
H -0.637 1.883 -2.832
H 0.587 2.083 -0.021
C 0.520 -1.221 1.043
H 1.198 -1.932 -0.874
H -1.660 -0.912 -0.606
H -0.152 -2.845 -0.210
H -0.408 -1.227 1.626
H 1.985 0.199 0.397
H 0.844 0.370 -1.722
N -1.524 -0.041 -3.114
H 1.714 -1.684 2.821
H -2.344 2.658 2.106
H 2.729 1.944 2.579

Rotational constants (GHz): 0.619, 0.448, 0.302

### CC(=O)NC/C=C\OC(C)=O, C7H11NO3

22
CC(=O)NC/C=C\OC(C)=O C7H11NO3
H -1.234 -1.827 -0.428
C 0.436 2.553 -2.158
C -0.628 3.604 -2.122
C 0.888 0.363 -1.462
O 0.012 1.435 -1.504
H -1.549 3.209 -2.545
C -0.109 -2.411 1.816
H 1.269 -1.556 -0.800
H -0.447 -3.225 3.745
C 0.222 -2.503 3.284
H -0.351 -0.391 1.972
H 0.135 -1.550 3.803
O -0.062 -3.380 1.079
O 1.514 2.654 -2.674
C -0.719 -0.948 -0.046
H 1.238 -2.877 3.386
C 0.558 -0.742 -0.802
N -0.484 -1.182 1.369
H -0.831 3.879 -1.088
H -0.297 4.472 -2.680
H -1.373 -0.086 -0.149
H 1.812 0.511 -1.995

Rotational constants (GHz): 3.267, 0.373, 0.361

### CS[C@@]1(S(C)(=O)=O)C[C@@H]1/C=C(/C)C#Cc1ccncc1O, C15H17NO3S2

38
CS[C@@]1(S(C)(=O)=O)C[C@@H]1/C=C(/C)C#Cc1ccncc1O C15H17NO3S2
H -1.601 0.073 0.704
C 3.060 2.231 2.457
C -1.696 -1.340 -0.943
S -0.869 -2.503 0.104
H -1.200 3.563 -2.277
C 0.289 1.786 0.225
H 4.715 2.628 3.761
H -3.701 -0.590 -1.466
H 3.166 -1.171 4.139
C 3.980 1.905 3.437
O -1.421 -2.831 -3.059
H 3.059 3.210 2.002
C 2.165 0.025 2.676
H -2.882 -3.820 0.097
C -0.435 3.416 -1.519
H -1.751 -4.324 -1.193
C -1.924 0.046 -0.329
C 0.395 -0.998 -2.734
C -3.085 -0.851 -0.617
H 0.543 3.417 -2.001
C -1.687 1.299 -1.072
C 1.138 1.554 1.060
C 2.118 1.276 2.056
H 0.718 -0.714 1.677
O -2.073 -0.462 -3.368
C -0.661 2.123 -0.788
H 0.675 -1.053 -3.784
C 3.132 -0.203 3.657
O 1.319 -0.986 2.381
H 0.496 0.018 -2.360
H -0.458 4.257 -0.826
N 4.021 0.707 4.035
H -2.361 1.556 -1.877
H 0.971 -1.704 -2.143
S -1.306 -1.456 -2.670
H -3.581 -1.335 0.211
H -1.425 -4.746 0.510
C -1.841 -3.998 -0.162

Rotational constants (GHz): 0.435, 0.156, 0.129